Isomers (calculated, gas phase, 298.15 K):

**C5H10ClNO (±0.008 eV)**

{"isomer": "OCC[C@@H]1C[N@@]1CCl", "delta_h_relative_to_the_lowest_isomer_listed_ev": 0.000}
{"isomer": "OCC[C@@H]1C[N@]1CCl", "delta_h_relative_to_the_lowest_isomer_listed_ev": 0.246}

**C9H10N2O2 (±0.02 eV)**

{"isomer": "NC(=O)CNC(=O)c1ccccc1", "delta_h_relative_to_the_lowest_isomer_listed_ev": 0.000}
{"isomer": "CNC(=O)c1cccc(C(N)=O)c1", "delta_h_relative_to_the_lowest_isomer_listed_ev": 0.022}
{"isomer": "NC(=O)CC(=O)c1cccc(N)c1", "delta_h_relative_to_the_lowest_isomer_listed_ev": 0.294}
{"isomer": "NCC(=O)c1cccc(C(N)=O)c1", "delta_h_relative_to_the_lowest_isomer_listed_ev": 0.546}
{"isomer": "N[C@@H](C=O)NC(=O)c1ccccc1", "delta_h_relative_to_the_lowest_isomer_listed_ev": 0.852}
{"isomer": "NCC(=O)C(=O)c1ccc(N)cc1", "delta_h_relative_to_the_lowest_isomer_listed_ev": 1.295}
{"isomer": "CN(C)C(=O)C(=O)c1ccncc1", "delta_h_relative_to_the_lowest_isomer_listed_ev": 1.477}
{"isomer": "O=C(O)N(c1ccncc1)C1CC1", "delta_h_relative_to_the_lowest_isomer_listed_ev": 1.522}